Tautomers (calculated, gas phase, 298.15 K, machine-learned potential, ±3 kJ/mol)

tautomer A: tautomer B, ΔH (A to B) (kJ/mol), ΔG (A to B) (kJ/mol), B at equilibrium (%)
- CC(=O)Nc1cc(C=O)nc([N+](=O)[O-])n1: CC(O)=Nc1cc(C=O)nc([N+](=O)[O-])n1, 28, 32, <1
- CC(=O)Nc1cc(C=O)nc([N+](=O)[O-])n1: C=C(O)N=c1cc(C=O)nc([N+](=O)[O-])[nH]1, 131, 136, <1
- CC(=O)Nc1cc(C=O)nc([N+](=O)[O-])n1: CC(=O)N=c1cc(C=O)nc([N+](=O)[O-])[nH]1, 44, 47, <1
- CC(=O)Nc1cc(C=O)nc([N+](=O)[O-])n1: C=C(O)Nc1cc(C=O)nc([N+](=O)[O-])n1, 87, 92, <1
- CC(=O)Nc1cc(Cl)nc(CN)n1: CC(=O)N=c1cc(Cl)[nH]c(CN)n1, 86, 86, <1
- CC(=O)Nc1cc(Cl)nc(CN)n1: C=C(O)Nc1cc(Cl)nc(CN)n1, 86, 90, <1
- CC(=O)Nc1cc(Cl)nc(CN)n1: CC(=O)N=c1cc(Cl)nc(CN)[nH]1, 32, 34, <1
- CC(=O)Nc1cc(Cl)nc(CN)n1: CC(O)=Nc1cc(Cl)nc(CN)n1, 28, 31, <1